Calculated acidities (gas phase, 298.15 K, ±2 kJ/mol)

**N#CC1CCCCC1C1CC1**

ion formed	atom	deprotonation enthalpy (kJ/mol)
N#C[C-]1CCCCC1C1CC1	C	1557

**N#CC1CCCCC1CN**

ion formed	atom	deprotonation enthalpy (kJ/mol)
N#C[C-]1CCCCC1CN	C	1555
N#CC1CCCCC1C[NH-]	N	1618

**N#CC1CCCCC1CO**

ion formed	atom	deprotonation enthalpy (kJ/mol)
N#CC1CCCCC1C[O-]	O	1528
N#C[C-]1CCCCC1CO	C	1539

**N#CC1CCCCC1Cc1ccccc1**

ion formed	atom	deprotonation enthalpy (kJ/mol)
N#C[C-]1CCCCC1Cc1ccccc1	C	1554

**N#CC1CCCCC1F**

ion formed	atom	deprotonation enthalpy (kJ/mol)
N#C[C-]1CCCCC1F	C	1516

**N#CC1CCCCC1N**

ion formed	atom	deprotonation enthalpy (kJ/mol)
N#C[C-]1CCCCC1N	C	1553
N#CC1CCCCC1[NH-]	N	1601

**N#CC1CCCCC1[N+](=O)[O-]**

ion formed	atom	deprotonation enthalpy (kJ/mol)
N#CC1CCCC[C-]1[N+](=O)[O-]	C	1444

**NC(=O)C1CCCCC1C(=O)O**

ion formed	atom	deprotonation enthalpy (kJ/mol)
NC(=O)C1CCCCC1C(=O)[O-]	O	1390
[NH-]C(=O)C1CCCCC1C(=O)O	N	1424
NC(=O)[C-]1CCCCC1C(=O)O	C	1495
NC(=O)C1CCCC[C-]1C(=O)O	C	1499